Deprotonation enthalpies of N#CC(O)CC1CO1 (computed, isolated molecules, 298.15 K, ±1.9 kJ/mol)

ion formed: atom; deprotonation enthalpy (kJ/mol)
N#CC([O-])CC1CO1: O; 1473.1
N#C[C-](O)CC1CO1: C; 1554.5